Geometry, computed (isolated molecules, Å, at the energy minimum)

53
C17H31N3O2
H -1.109 -2.005 -2.558
C 1.274 -4.256 -3.656
C 0.621 -2.555 -1.386
C 1.997 -3.180 -1.624
H -3.354 2.359 0.234
C -0.542 -0.543 -0.275
C 0.771 -1.246 -0.621
C 0.775 3.596 3.052
H 1.873 -3.580 -4.274
H -0.213 1.729 3.259
H -2.053 0.965 1.805
C -2.519 1.761 -0.132
H -0.904 -1.225 2.404
N 1.978 -4.422 -2.389
H -1.009 -0.229 -1.212
O 0.334 5.712 2.124
C -0.494 2.751 2.992
H -1.646 3.635 1.395
C 1.474 3.287 1.742
H 1.381 -0.559 -1.213
C 0.362 3.057 0.701
C -0.132 -3.685 -3.502
C -0.096 -2.375 -2.722
H -0.185 -2.597 1.553
H 1.512 -5.138 -1.844
C -1.090 -1.996 1.646
H 0.029 -3.250 -0.781
H -0.587 -3.536 -4.484
C -0.279 0.717 0.555
H -0.754 -4.407 -2.966
C -1.532 1.495 1.002
H -2.929 0.844 -0.555
H 1.251 -5.220 -4.166
H 0.437 -1.617 -3.309
N -1.479 -1.486 0.340
H 0.264 3.942 0.078
H 2.494 -3.368 -0.670
H -1.251 3.083 3.700
H 2.037 2.363 1.898
C -0.942 2.812 1.525
N 0.367 5.044 3.146
H -2.388 -1.049 0.413
H 2.621 -2.467 -2.174
H -2.049 2.317 -0.944
H 1.334 -1.430 0.301
H 0.189 1.940 -1.163
O 0.055 5.447 4.256
H 0.261 0.416 1.461
H 1.368 3.428 3.946
C 0.561 1.791 -0.147
H 1.613 1.519 -0.229
H 2.179 4.062 1.451
H -1.878 -2.648 2.016
SMILES: CN[C@H](C[C@H]1CCCNC1)[C@H]1C[C@@H]2C[C@@H]([N+](=O)[O-])C[C@@H]2[C@H]1C

44
C15H26N2O
H -0.474 -2.730 0.740
H 0.925 -2.052 -2.655
N 2.032 -3.063 -0.093
H 1.405 -3.829 -0.270
C 1.865 -1.935 -0.826
H 1.541 0.655 -1.520
H 0.630 -1.070 1.458
C 0.616 0.652 -2.090
H -2.630 -1.481 0.631
C -2.016 -1.602 -0.264
H -0.172 3.639 -0.524
H -2.704 -1.782 -1.097
C -0.621 2.624 1.922
C 0.053 2.569 -0.502
H -0.660 3.710 1.807
C -0.243 -0.556 -1.700
N -0.280 -3.046 -1.305
H 0.797 2.672 3.545
C -1.239 -0.308 -0.545
C 0.558 -1.888 -1.636
C -0.856 1.952 0.564
C -0.063 2.012 -1.922
H 1.100 2.487 -0.199
H -1.887 2.169 0.261
C -0.764 0.422 0.729
H -1.979 0.375 -0.972
H 1.399 0.282 0.666
H 1.538 2.565 1.963
H -0.911 -0.739 -2.553
H -1.438 2.347 2.595
C 0.785 0.689 2.686
H -1.727 -3.721 0.020
H 1.748 0.396 3.107
C -1.126 -2.824 -0.130
C 0.700 2.205 2.563
H 2.945 -3.223 0.291
H 0.014 0.342 3.381
H -1.521 0.183 1.490
H 0.432 2.717 -2.592
O 2.716 -1.065 -0.885
C 0.579 0.012 1.332
H -0.872 -3.255 -2.099
H 0.915 0.518 -3.133
H -1.110 1.978 -2.239
SMILES: NC(=O)[C@H]1NCC[C@H]2[C@H]3CCCC[C@H]3CCC[C@H]21